Geometry, computed (gas phase, Å, at the energy minimum):

CC(=O)N[C@H](c1nsc(Cl)n1)[C@H]1CNSC1, C8H11ClN4OS2:

27
CC(=O)N[C@H](c1nsc(Cl)n1)[C@H]1CNSC1
H 1.616 -0.619 -1.299
H 2.442 1.442 -0.331
C -1.820 2.340 2.073
C -0.917 1.982 0.920
H 0.280 -1.604 1.213
O -0.236 2.810 0.341
H -2.255 1.470 2.558
N -2.094 -1.362 -0.748
S 2.650 -1.495 1.595
C -1.045 -0.816 -1.320
S -2.711 -2.489 -1.782
C -1.499 -2.156 -2.946
Cl -1.422 -2.955 -4.442
H 3.839 -0.400 0.026
H -0.106 1.084 -1.272
H -2.617 2.979 1.698
H -1.598 0.049 0.967
C 1.147 -1.604 0.554
H 1.143 -2.517 -0.038
C 1.183 -0.351 -0.333
C 2.126 0.651 0.347
N -0.904 0.663 0.574
H 1.642 1.106 1.209
H -1.247 2.912 2.798
N 3.286 -0.100 0.821
C -0.218 0.219 -0.615
N -0.664 -1.237 -2.567

Rotational constants (GHz): 0.515, 0.237, 0.189

CC(=O)N[C@H](c1nsc(Cl)n1)[C@@H]1CNSC1, C8H11ClN4OS2:

27
CC(=O)N[C@H](c1nsc(Cl)n1)[C@@H]1CNSC1
H -1.045 -1.456 0.979
C 0.739 -3.229 1.476
N 2.013 0.005 -2.011
C -0.067 0.265 0.246
S -3.195 1.629 2.040
C 0.123 1.832 -1.732
O 2.091 -1.431 0.671
H 0.644 -1.543 -1.701
N -0.146 -1.110 0.690
N -2.262 0.500 1.292
C 0.970 -1.848 0.921
H -0.478 2.148 -2.582
H 0.917 0.646 0.520
H 1.052 -3.956 0.730
S 1.874 1.697 -2.280
C -1.970 2.814 1.893
H 0.334 -0.524 -3.118
C -1.112 1.059 0.981
N -0.898 2.372 1.305
H 1.370 -3.359 2.351
C 0.659 -0.522 -2.076
H 0.030 2.565 -0.935
H -1.308 0.208 -1.512
H -0.299 -3.414 1.742
Cl -2.154 4.400 2.469
H 2.379 -0.166 -1.078
C -0.261 0.418 -1.280

Rotational constants (GHz): 0.543, 0.249, 0.191

C[Si@](CO)(CB(O)O)[C@H]1CCCS[C@H]1Br, C8H18BBrO3SSi:

33
C[Si@](CO)(CB(O)O)[C@H]1CCCS[C@H]1Br
O -1.748 1.312 2.379
C 1.468 -0.444 1.916
H -3.796 1.229 1.199
H 1.146 1.572 -0.388
S 0.520 0.042 -3.605
H -0.835 1.180 2.671
H 1.668 -2.988 -0.058
H -1.287 1.928 -2.201
B -2.234 0.223 1.720
C 0.669 -2.927 0.375
H 0.660 -3.517 1.293
H 1.691 1.996 -2.901
O 0.951 0.713 2.604
H -0.519 1.651 0.138
H -0.152 3.191 -1.730
C -0.245 2.122 -1.938
Si 0.166 -1.166 0.742
H 0.739 -1.776 -2.162
O -3.440 0.344 1.088
C 0.122 1.331 -0.684
H -1.033 -0.393 -1.202
C -1.478 -1.152 1.633
C -0.003 -0.186 -0.875
H -0.033 -3.394 -0.318
C 0.644 1.779 -3.121
H 2.378 -0.186 1.372
Br 2.794 -0.543 -1.556
H -1.269 -1.510 2.647
H 1.726 -1.223 2.643
H -2.124 -1.893 1.156
H 1.630 1.048 3.193
C 0.861 -0.706 -2.019
H 0.362 2.340 -4.011

Rotational constants (GHz): 0.514, 0.273, 0.226

C[Si@](CO)(CB(O)O)[C@@H]1CCCS[C@H]1Br, C8H18BBrO3SSi:

33
C[Si@](CO)(CB(O)O)[C@@H]1CCCS[C@H]1Br
S -1.093 0.947 -3.444
C -1.457 -1.017 1.681
H 0.780 1.582 2.375
Br -2.644 1.266 -0.930
H 1.857 0.577 -1.418
H -2.367 -0.496 1.375
C -0.136 -0.196 -1.061
H 2.302 -0.568 -3.553
H 1.189 1.652 -3.676
H -1.126 -2.901 3.480
H -1.468 0.958 3.384
H 1.604 -2.078 0.968
H 1.785 -1.161 -1.250
H 0.731 -1.364 -3.487
C 1.272 -0.458 -3.207
H 1.596 -1.125 2.449
H 0.590 2.282 0.787
C 0.121 1.601 1.506
O -1.375 0.182 3.956
H -0.714 -1.083 -1.348
C -0.838 1.015 -1.656
H -1.750 2.150 1.263
C 1.562 -1.061 1.360
O -1.115 2.163 1.986
Si -0.009 -0.182 0.851
C 0.643 0.734 -3.904
H 0.637 0.611 -4.987
H 2.460 -0.538 1.028
H -1.533 -2.038 1.295
O -1.123 -2.105 4.009
B -1.329 -0.978 3.259
H -0.320 1.939 -1.401
C 1.269 -0.308 -1.689

Rotational constants (GHz): 0.566, 0.252, 0.202

C[Si@](CO)(CB(O)O)[C@@H]1CCCS[C@@H]1Br, C8H18BBrO3SSi:

33
C[Si@](CO)(CB(O)O)[C@@H]1CCCS[C@@H]1Br
H 1.961 -0.744 2.386
H 0.227 -0.864 2.179
C 2.600 0.210 -0.047
H 0.126 1.624 1.795
H 0.457 1.732 -2.167
H 2.141 2.984 2.304
H -1.019 -1.136 -2.852
B -3.098 -0.548 -0.428
H -4.767 0.289 -0.915
H -0.633 -3.401 -2.104
C 2.237 1.941 2.004
H 3.444 -0.234 0.480
C -1.762 -0.447 0.390
Br 3.055 -0.043 -1.930
C 0.973 1.151 2.298
H -0.417 2.335 -0.766
H 1.470 -1.559 0.176
H 3.089 1.516 2.538
C -0.331 -1.453 -2.060
H -1.308 1.576 -2.088
H -1.832 0.333 1.150
S 2.617 1.994 0.234
O -3.381 -1.608 -1.238
C 1.105 -0.303 1.862
H 0.774 1.189 3.372
H 0.653 -1.593 -2.509
C -0.385 1.535 -1.504
O -0.796 -2.694 -1.477
H -1.588 -1.401 0.897
C 1.303 -0.486 0.343
H -2.639 -2.227 -1.278
Si -0.267 -0.137 -0.693
O -4.010 0.468 -0.353

Rotational constants (GHz): 0.529, 0.256, 0.204